Calculated bonds broken and formed (gas phase, 298.15 K, bond dissociation enthalpies in kJ/mol, ±2 kJ/mol)

CC(C)C(C)(C)CS(C)(=O)=O + hydrogen ([H][H]) -> methane (C) + CCC(C)(C)CS(C)(=O)=O
Broken: C-C in CC(C)C(C)(C)CS(C)(=O)=O 362, H-H in hydrogen ([H][H]) 435
Formed: C-H in methane (C) 438, C-H in CCC(C)(C)CS(C)(=O)=O 415
ΔH = 797 - 853 = -56 kJ/mol